## Calculated proton affinities of CC(=O)C1CC(=O)N(C#N)C1 (isolated molecules, 298.15 K, ±0.02 eV)

ion formed,atom,proton affinity (eV)
CC(=O)C1CC(=O)N(C#[NH+])C1,N,8.610
CC(=O)C1CC(=[OH+])N(C#N)C1,O,8.505
CC(=[OH+])C1CC(=O)N(C#N)C1,O,8.012